## Vibrations, computed (gas phase, harmonic)

### COC(=O)[C@@H]1C[C@H]1/C=C\CCO, C9H14O3

Harmonic vibrations (cm^-1): 20, 30, 48, 83, 110, 144, 160, 186, 213, 240, 321, 328, 350, 381, 419, 442, 527, 640, 703, 731, 765, 818, 862, 871, 898, 930, 966, 984, 1000, 1015, 1066, 1079, 1085, 1096, 1116, 1135, 1154, 1186, 1204, 1209, 1228, 1233, 1246, 1281, 1345, 1354, 1383, 1415, 1429, 1452, 1479, 1484, 1496, 1500, 1509, 1520, 1697, 1788, 3006, 3041, 3066, 3106, 3116, 3135, 3148, 3148, 3154, 3156, 3180, 3210, 3248, 3807
Zero-point energy: 6.005 eV
Entropy at 298.15 K (vibrations below 60 cm^-1 counted as 60): 480.2 J/(mol K)
Rotational constants (GHz): 1.200, 0.585, 0.468

### CC(C)C/C(=N/O)c1ccco1, C9H13NO2

Harmonic vibrations (cm^-1): 39, 53, 74, 111, 192, 209, 226, 252, 283, 309, 321, 389, 406, 429, 441, 576, 580, 608, 673, 735, 760, 836, 846, 892, 895, 901, 923, 934, 966, 978, 991, 1042, 1098, 1123, 1146, 1155, 1198, 1203, 1247, 1260, 1307, 1328, 1374, 1379, 1396, 1408, 1421, 1424, 1478, 1493, 1500, 1510, 1515, 1527, 1611, 1674, 3026, 3030, 3044, 3051, 3098, 3101, 3108, 3111, 3116, 3264, 3289, 3311, 3843
Zero-point energy: 5.706 eV
Entropy at 298.15 K (vibrations below 60 cm^-1 counted as 60): 453.5 J/(mol K)
Rotational constants (GHz): 1.264, 0.718, 0.515

### CC(C)C/C(=N\O)c1ccco1, C9H13NO2

Harmonic vibrations (cm^-1): 33, 52, 61, 122, 167, 192, 236, 252, 302, 308, 331, 379, 415, 424, 433, 491, 603, 608, 683, 748, 782, 829, 842, 888, 891, 901, 922, 935, 968, 976, 980, 1030, 1083, 1114, 1150, 1155, 1195, 1202, 1259, 1262, 1307, 1332, 1374, 1381, 1404, 1408, 1424, 1428, 1485, 1495, 1501, 1510, 1517, 1532, 1621, 1670, 3026, 3028, 3050, 3065, 3098, 3105, 3109, 3112, 3118, 3262, 3277, 3293, 3843
Zero-point energy: 5.702 eV
Entropy at 298.15 K (vibrations below 60 cm^-1 counted as 60): 455.7 J/(mol K)
Rotational constants (GHz): 1.409, 0.666, 0.504

### C[C@@H](CC=O)c1ccc(Cl)cc1, C10H11ClO

Harmonic vibrations (cm^-1): 31, 54, 93, 137, 168, 182, 229, 251, 264, 322, 386, 393, 415, 498, 537, 615, 644, 693, 730, 744, 806, 839, 845, 874, 962, 972, 981, 997, 1035, 1064, 1098, 1121, 1132, 1145, 1200, 1224, 1234, 1305, 1310, 1326, 1379, 1391, 1415, 1420, 1445, 1451, 1504, 1509, 1532, 1621, 1646, 1779, 2928, 3012, 3037, 3054, 3069, 3110, 3123, 3178, 3194, 3210, 3213
Zero-point energy: 5.026 eV
Entropy at 298.15 K (vibrations below 60 cm^-1 counted as 60): 449.1 J/(mol K)
Rotational constants (GHz): 1.617, 0.423, 0.374

### COC(=O)c1ccc2ccc(C(C)(C)C)cc2n1, C15H17NO2

Harmonic vibrations (cm^-1): 30, 39, 82, 82, 92, 149, 167, 182, 192, 237, 255, 269, 274, 305, 328, 332, 344, 346, 385, 393, 436, 463, 489, 496, 531, 589, 614, 631, 675, 686, 771, 793, 805, 814, 837, 852, 878, 920, 947, 956, 962, 962, 965, 985, 1002, 1016, 1049, 1053, 1111, 1136, 1167, 1172, 1185, 1215, 1226, 1246, 1253, 1279, 1290, 1321, 1362, 1371, 1400, 1404, 1418, 1432, 1456, 1474, 1488, 1488, 1491, 1496, 1497, 1506, 1510, 1513, 1526, 1547, 1606, 1641, 1671, 1771, 3030, 3030, 3035, 3065, 3106, 3106, 3112, 3112, 3115, 3117, 3146, 3174, 3182, 3183, 3194, 3218, 3229
Zero-point energy: 7.903 eV
Entropy at 298.15 K (vibrations below 60 cm^-1 counted as 60): 541.9 J/(mol K)
Rotational constants (GHz): 0.905, 0.205, 0.174